Bonds broken and formed, calculated (isolated molecules, 298.15 K, bond dissociation enthalpies in kcal/mol, ±0.7 kcal/mol):

CC(=O)Oc1cccc(N(C)C)c1S(C)(=O)=O + Br → CBr + CN(C)c1cccc(OC=O)c1S(C)(=O)=O
Broken: C-C in CC(=O)Oc1cccc(N(C)C)c1S(C)(=O)=O 98.6, Br-H in Br 87.2
Formed: C-Br in CBr 70.2, C-H in CN(C)c1cccc(OC=O)c1S(C)(=O)=O 101.6
ΔH = 185.8 - 171.8 = 14.0 kcal/mol